Molecules relaxed and distorted: calculated positions (Å); atoms in the order of the SMILES, hydrogens last

C=C(C=O)/C=C\C(C)=O:

2.008 eV higher:
atom x y z
C1 0.916 -0.477 -1.850
C2 1.334 0.137 -0.933
C3 2.928 0.315 -0.902
O4 3.436 1.033 -0.137
C5 0.628 0.799 0.180
C6 -0.566 0.667 0.725
C7 -1.539 -0.249 0.498
C8 -2.550 -0.597 1.499
O9 -1.682 -0.852 -0.608
H10 1.555 -0.893 -2.600
H11 -0.175 -0.612 -2.009
H12 3.372 -0.170 -1.764
H13 1.331 1.576 0.681
H14 -0.750 1.300 1.676
H15 -2.023 -1.004 2.409
H16 -3.036 0.327 1.822
H17 -3.279 -1.377 1.266

Relaxed:
atom x y z
C1 0.887 -0.476 -1.933
C2 1.387 0.204 -0.887
C3 2.864 0.372 -0.868
O4 3.474 1.006 -0.040
C5 0.680 0.865 0.210
C6 -0.533 0.672 0.762
C7 -1.576 -0.327 0.434
C8 -2.538 -0.625 1.556
O9 -1.679 -0.876 -0.647
H10 1.577 -0.878 -2.666
H11 -0.169 -0.630 -2.070
H12 3.391 -0.136 -1.695
H13 1.301 1.609 0.697
H14 -0.762 1.284 1.628
H15 -1.993 -0.985 2.429
H16 -3.052 0.290 1.854
H17 -3.260 -1.367 1.234

O=c1ccoc(-c2ccncc2)c1:

Relaxed:
atom x y z
O1 0.748 -3.710 1.507
C2 0.984 -2.697 0.864
C3 2.217 -2.485 0.112
C4 2.403 -1.349 -0.570
O5 1.507 -0.337 -0.623
C6 0.338 -0.470 0.059
C7 -0.527 0.713 -0.091
C8 -0.125 1.802 -0.862
C9 -0.974 2.896 -0.973
N10 -2.167 2.979 -0.384
C11 -2.544 1.929 0.352
C12 -1.774 0.789 0.529
C13 0.053 -1.575 0.776
H14 2.977 -3.251 0.111
H15 3.283 -1.114 -1.150
H16 0.828 1.802 -1.366
H17 -0.677 3.751 -1.567
H18 -3.515 2.003 0.824
H19 -2.154 -0.015 1.139
H20 -0.880 -1.658 1.310

8.445 eV higher:
atom x y z
O1 0.637 -3.835 1.544
C2 1.096 -2.800 0.921
C3 2.345 -2.391 -0.093
C4 2.417 -1.392 -0.656
O5 1.561 -0.224 -0.437
C6 0.324 -0.412 0.022
C7 -0.493 0.565 -0.312
C8 -0.206 1.737 -0.805
C9 -0.912 2.891 -1.012
N10 -2.141 3.072 -0.371
C11 -2.414 1.922 0.408
C12 -1.677 0.687 0.520
C13 -0.065 -1.523 0.754
H14 2.841 -3.112 0.308
H15 3.316 -0.948 -1.266
H16 0.772 1.758 -1.536
H17 -0.727 3.718 -1.628
H18 -3.434 1.983 0.755
H19 -2.207 0.116 1.128
H20 -0.797 -1.461 1.272